**Conformers, computed (gas phase, atoms numbered as in the SMILES, hydrogens last, ±0.004 eV)**

**CC(=O)O/C=C/c1cccc(C(F)(F)F)c1**

conformer,shape,ΔE (eV)
1,C1-C2-O4-C5 -180°; C2-O4-C5-C6 178°; C5-C6-C7-C8 -18°; C10-C11-C12-F13 -30°,0.000
2,C1-C2-O4-C5 -179°; C2-O4-C5-C6 -178°; C5-C6-C7-C8 -170°; C10-C11-C12-F13 40°,0.004
3,C1-C2-O4-C5 -180°; C2-O4-C5-C6 177°; C5-C6-C7-C8 160°; C10-C11-C12-F13 -148°,0.007
4,C1-C2-O4-C5 180°; C2-O4-C5-C6 -178°; C5-C6-C7-C8 18°; C10-C11-C12-F13 160°,0.017
5,C1-C2-O4-C5 178°; C2-O4-C5-C6 -9°; C5-C6-C7-C8 -161°; C10-C11-C12-F13 -152°,0.150

**CC(=O)O/C=C\c1cccc(C(F)(F)F)c1**

conformer,shape,ΔE (eV)
1,C1-C2-O4-C5 180°; C2-O4-C5-C6 178°; C5-C6-C7-C8 -177°; C10-C11-C12-F13 -81°,0.000
2,C1-C2-O4-C5 -180°; C2-O4-C5-C6 179°; C5-C6-C7-C8 179°; C10-C11-C12-F13 -63°,0.000
3,C1-C2-O4-C5 -179°; C2-O4-C5-C6 -178°; C5-C6-C7-C8 -3°; C10-C11-C12-F13 -157°,0.019
4,C1-C2-O4-C5 -179°; C2-O4-C5-C6 178°; C5-C6-C7-C8 3°; C10-C11-C12-F13 -170°,0.019

**FC(F)(F)Nc1nnco1**

conformer,shape,ΔE (eV)
1,F1-C2-N5-C6 -49°; C2-N5-C6-N7 145°,0.000
2,F1-C2-N5-C6 -56°; C2-N5-C6-N7 -16°,0.044

**C[S@](=O)[C@@H]1C=C[C@H](Br)C=C1**

conformer,shape,ΔE (eV)
1,C1-S2-C4-C5 58°,0.000
2,C1-S2-C4-C5 -62°,0.096
3,C1-S2-C4-C5 -176°,0.186